Electron affinities of radicals (computed, gas phase, 298.15 K, ±0.5 kcal/mol)

radical	anion	electron affinity (kcal/mol)
CCC1C[C](NC(C)=O)C(=O)O1	CCC1C[C-](NC(C)=O)C(=O)O1	40.0
CC[C]1CC(O)OC1=O	CC[C-]1CC(O)OC1=O	41.0
[CH2]C(=O)NC1CC(CC)OC1=O	[CH2-]C(=O)NC1CC(CC)OC1=O	42.6
CC[C]1CC(NC(C)=O)OC1=O	CC[C-]1CC(NC(C)=O)OC1=O	45.8
CCC1C[C](OC(C)=O)C(=O)O1	CCC1C[C-](OC(C)=O)C(=O)O1	46.2
[CH2]C(=O)NC1CC(CC)C(=O)O1	[CH2-]C(=O)NC1CC(CC)C(=O)O1	48.2
[CH2]C(=O)OC1CC(CC)OC1=O	[CH2-]C(=O)OC1CC(CC)OC1=O	50.5
CCC1CC([N]C(C)=O)C(=O)O1	CCC1CC([N-]C(C)=O)C(=O)O1	71.6
CCC1CC([N]C(C)=O)OC1=O	CCC1CC([N-]C(C)=O)OC1=O	78.6